## Conformers (computed, isolated molecules, atoms numbered as in the SMILES, hydrogens last, from a machine-learned potential, ±0.4 kJ/mol)

### C=C[C@H](C)O[C@H](OC(=O)c1cc(SC)nc(C(C)C)n1)C(N)=O

conformer: shape | ΔE (kJ/mol)
1: C1-C2-C3-C4 -128°; C2-C3-O5-C6 -73°; C3-O5-C6-O7 -84°; O5-C6-O7-C8 109°; C6-O7-C8-O9 -12° | 0.00
2: C1-C2-C3-C4 -117°; C2-C3-O5-C6 -62°; C3-O5-C6-O7 -113°; O5-C6-O7-C8 84°; C6-O7-C8-O9 -2° | 0.00
3: C1-C2-C3-C4 -128°; C2-C3-O5-C6 -74°; C3-O5-C6-O7 -83°; O5-C6-O7-C8 110°; C6-O7-C8-O9 -9° | 0.02
4: C1-C2-C3-C4 -129°; C2-C3-O5-C6 -74°; C3-O5-C6-O7 -82°; O5-C6-O7-C8 110°; C6-O7-C8-O9 -5° | 0.10
5: C1-C2-C3-C4 -125°; C2-C3-O5-C6 -68°; C3-O5-C6-O7 -66°; O5-C6-O7-C8 -71°; C6-O7-C8-O9 -2° | 1.17

### CC#CC[C@](O)(C#N)[Si](C)(C)C

1: C3-C4-C5-O6 55°; C4-C5-O6-H18 -51°; C4-C5-Si9-C10 180° | 0.00
2: C3-C4-C5-O6 179°; C4-C5-O6-H18 -63°; C4-C5-Si9-C10 -50° | 8.04
3: C3-C4-C5-O6 -62°; C4-C5-O6-H18 -59°; C4-C5-Si9-C10 45° | 9.98
4: C3-C4-C5-O6 -65°; C4-C5-O6-H18 -178°; C4-C5-Si9-C10 54° | 14.99
5: C3-C4-C5-O6 176°; C4-C5-O6-H18 71°; C4-C5-Si9-C10 -171° | 17.62

### C=Cc1n[nH]c(NC(C)=O)n1

1: C1-C2-C3-N4 -179°; N5-C6-N7-C8 1°; C6-N7-C8-C9 178°; hydrogen bond N5-H···O10 2.12 Å | 0.00
2: C1-C2-C3-N4 -1°; N5-C6-N7-C8 0°; C6-N7-C8-C9 180°; hydrogen bond N5-H···O10 2.12 Å | 4.97
3: C1-C2-C3-N4 180°; N5-C6-N7-C8 180°; C6-N7-C8-C9 0° | 29.28
4: C1-C2-C3-N4 180°; N5-C6-N7-C8 1°; C6-N7-C8-C9 0° | 32.69

### O=C(/C=C/[C@H](O)OC(F)(F)F)C1CC1

1: O1-C2-C3-C4 -6°; C3-C4-C5-O6 131°; C4-C5-O6-H18 170°; C4-C5-O7-C8 -150°; C5-O7-C8-F9 -172° | 0.00
2: O1-C2-C3-C4 2°; C3-C4-C5-O6 -123°; C4-C5-O6-H18 174°; C4-C5-O7-C8 -151°; C5-O7-C8-F9 -52° | 2.51
3: O1-C2-C3-C4 -2°; C3-C4-C5-O6 125°; C4-C5-O6-H18 -48°; C4-C5-O7-C8 -146°; C5-O7-C8-F9 -177° | 5.75
4: O1-C2-C3-C4 -5°; C3-C4-C5-O6 -129°; C4-C5-O6-H18 175°; C4-C5-O7-C8 -150°; C5-O7-C8-F9 -173° | 9.64

### N#C/C=C/[C@H]1C[C@H]1CCl

1: C3-C4-C5-C6 149°; C6-C7-C8-Cl9 -85° | 0.00
2: C3-C4-C5-C6 17°; C6-C7-C8-Cl9 151° | 0.19
3: C3-C4-C5-C6 16°; C6-C7-C8-Cl9 -79° | 3.22
4: C3-C4-C5-C6 150°; C6-C7-C8-Cl9 11° | 5.60
5: C3-C4-C5-C6 -149°; C6-C7-C8-Cl9 157° | 7.15

### N#C/C=C/[C@H]1C[C@@H]1CCl

1: C3-C4-C5-C6 15°; C6-C7-C8-Cl9 -148° | 0.00
2: C3-C4-C5-C6 -94°; C6-C7-C8-Cl9 -153° | 1.10
3: C3-C4-C5-C6 13°; C6-C7-C8-Cl9 80° | 1.35
4: C3-C4-C5-C6 -32°; C6-C7-C8-Cl9 83° | 2.19
5: C3-C4-C5-C6 -82°; C6-C7-C8-Cl9 82° | 2.33